Calculated geometry (isolated molecules, Å, at the energy minimum):

18
C4H6BrF3O3S
O 2.35 -0.25 -0.06
C -1.69 -1.63 1.01
O 2.25 1.95 -1.22
S 1.60 0.76 -0.75
H -0.89 0.61 2.03
H 0.11 0.76 -2.57
F -2.61 -1.13 1.85
C -0.24 0.18 1.26
H 0.57 -0.39 1.72
C 0.74 0.02 -2.10
Br -0.99 2.41 -0.37
O -1.00 -0.66 0.39
F -2.31 -2.34 0.08
F -0.91 -2.44 1.72
H 1.53 -0.29 -2.78
C 0.36 1.30 0.44
H 0.18 -0.83 -1.74
H 0.94 1.95 1.10
SMILES: CS(=O)(=O)[C@@H](Br)COC(F)(F)F

22
C10H7FN2O2
O 1.71 -1.13 3.72
C 2.98 0.16 0.65
H 0.10 1.88 -1.29
H -0.47 -0.83 2.22
H -3.58 -1.42 -1.15
F -3.88 0.52 -2.81
N 1.78 0.25 -0.03
H 1.86 0.50 -1.00
H 3.71 -0.40 2.46
C -1.66 -0.86 -0.34
C -0.61 0.06 -0.38
C -1.79 1.31 -2.09
O 4.04 0.45 0.14
C 1.68 -0.72 2.58
N 2.85 -0.31 1.93
C -0.69 1.14 -1.26
C 0.56 -0.11 0.50
H -1.87 2.14 -2.76
C -2.77 -0.71 -1.16
C 0.48 -0.58 1.77
C -2.81 0.37 -2.02
H -1.59 -1.71 0.32
SMILES: O=c1cc(-c2ccc(F)cc2)[nH]c(=O)[nH]1

22
C9H10N2O
C -1.86 -1.41 -1.01
O 1.95 2.11 -0.04
C -2.91 -1.98 -1.79
C 0.20 -1.61 0.18
H -2.73 0.55 -1.04
C -0.80 -2.20 -0.58
H 1.69 -0.50 1.99
N -3.77 -2.44 -2.43
H 1.02 -2.22 0.53
H -0.06 2.35 0.36
N -0.95 1.88 0.41
C -0.88 0.54 0.06
H -0.77 -3.25 -0.83
H 3.25 1.16 1.27
C -1.90 -0.05 -0.70
H 0.87 1.06 2.05
C 0.18 -0.26 0.51
H -1.66 2.39 -0.09
H 2.62 2.44 -0.63
C 2.42 0.92 0.59
H 2.78 0.21 -0.16
C 1.28 0.31 1.37
SMILES: N#Cc1ccc(CCO)c(N)c1

27
C10H11N5O
H 0.09 3.68 -2.00
C 0.62 -2.38 0.88
C -0.48 2.78 -2.21
C 2.58 -1.47 1.39
H 3.37 -0.80 1.67
N -2.12 -1.07 -0.41
C 1.21 -1.18 1.24
N 1.64 -3.28 0.83
H -2.94 -1.53 -2.19
C -1.22 0.88 -1.11
N 0.58 0.04 1.44
N 2.83 -2.75 1.13
H -1.49 3.06 -2.54
H 2.50 2.88 2.55
H -2.03 0.62 -3.19
C 1.93 2.05 2.23
H -1.16 1.09 1.78
H 1.58 -4.25 0.60
C -1.88 0.31 -2.18
H -0.39 -2.64 0.63
C 1.29 1.10 1.85
C -1.40 -0.01 -0.03
H 0.01 2.21 -2.99
H -1.32 -0.66 1.98
N -2.40 -0.85 -1.70
O -0.54 2.04 -1.01
C -0.88 0.13 1.36
SMILES: C#CN(Cc1n[nH]cc1OC)c1cn[nH]c1

38
C12H16F3N3O3S
C -2.78 -0.48 -1.52
H 1.21 1.11 1.94
N -0.56 -1.15 -0.07
C 1.38 0.93 0.88
H -0.21 -1.18 -1.02
F -0.49 2.60 2.08
H -2.43 1.05 1.65
H 1.56 -4.85 1.06
C 0.06 1.31 0.12
H 0.06 -1.69 1.83
H 1.89 -0.09 -3.60
O 0.99 0.57 -1.93
H -0.91 0.83 3.14
H -2.55 -1.53 -1.40
H 0.96 -3.82 2.36
H 2.48 -3.41 1.54
H 1.88 1.69 -3.43
H 0.39 0.85 -3.90
O -0.99 -0.02 2.70
C 1.47 -3.82 1.40
C -1.82 0.15 1.56
F -1.59 3.06 0.31
N 3.40 2.39 0.08
C -1.07 0.18 0.21
C -2.14 0.47 -0.83
S 2.01 -0.78 0.72
O -0.06 2.55 -1.96
C 2.50 1.77 0.44
H -2.41 1.50 -0.98
C 0.32 1.58 -1.37
N 0.66 -3.08 0.44
H -2.49 -0.71 1.50
F 0.47 3.63 0.48
H -3.56 -0.20 -2.22
H 1.07 -3.12 -0.48
C 1.31 0.78 -3.32
C -0.40 2.67 0.73
C 0.41 -1.73 0.81
SMILES: C=C[C@@]1(CO)N[C@@H](NC)S[C@@H](C#N)[C@]1(C(=O)OC)C(F)(F)F

38
C12H16F3N3O3S
C 1.72 1.33 -0.83
N 2.14 2.66 -0.53
O 0.02 0.10 -3.10
H -3.97 -1.85 2.48
S 2.59 -0.03 0.11
C -2.73 -0.36 -1.56
H -3.72 -0.09 2.27
H 1.97 1.12 -1.88
H -2.89 -0.95 3.58
C -0.35 -0.05 -0.70
F -1.07 -2.83 -0.27
C 3.53 2.93 -0.86
H 1.17 -1.03 -1.90
C -0.08 -0.86 0.66
F -0.07 -3.03 1.61
H 1.94 2.86 0.44
H 0.96 0.64 1.71
H -3.76 -0.04 -1.58
C -3.26 -1.03 2.56
C -0.04 -2.38 0.45
C 1.24 -0.32 1.29
H 3.76 3.96 -0.61
C -1.83 0.28 -0.82
H -0.92 0.27 -3.24
F 1.07 -2.76 -0.18
N 2.20 -1.72 3.28
C -1.19 -0.50 1.67
O -1.14 0.49 2.35
H -0.15 1.94 -1.11
H -2.14 1.13 -0.23
N 0.31 1.25 -0.54
C 0.13 -0.77 -1.98
O -2.19 -1.36 1.66
H 3.67 2.81 -1.94
H 4.23 2.27 -0.34
H -2.48 -1.24 -2.15
C 1.76 -1.12 2.39
H -0.43 -1.69 -2.14
SMILES: C=C[C@@]1(CO)N[C@@H](NC)S[C@H](C#N)[C@]1(C(=O)OC)C(F)(F)F